## Calculated geometry and vibrations (isolated molecules, Å, at the energy minimum)

### CC(C)(C)[C@@H]1C[C@H]1O, C7H14O

22
CC(C)(C)[C@@H]1C[C@H]1O C7H14O
C -0.8581 1.8212 0.3872
C 0.1354 0.6609 0.3497
C 0.1249 -0.0429 1.7042
C 1.5405 1.1963 0.0760
C -0.2491 -0.2568 -0.7977
C -1.2914 -1.3480 -0.6933
C 0.1611 -1.6809 -0.8923
O 0.5972 -2.1079 -2.1533
H -0.8543 2.3653 -0.5582
H -1.8708 1.4565 0.5635
H -0.6033 2.5223 1.1833
H 0.8337 -0.8705 1.7373
H 0.4107 0.6651 2.4827
H -0.8652 -0.4244 1.9544
H 1.8486 1.8934 0.8569
H 2.2629 0.3801 0.0392
H 1.5752 1.7197 -0.8801
H -0.2413 0.2383 -1.7624
H -1.9429 -1.4837 -1.5435
H -1.7308 -1.5638 0.2696
H 0.6919 -2.1198 -0.0565
H 0.3250 -3.0207 -2.2666

Vibrational wavenumbers, cm⁻¹: 45, 151, 218, 232, 276, 281, 294, 318, 328, 359, 414, 428, 479, 502, 719, 820, 870, 934, 943, 949, 954, 960, 1024, 1032, 1057, 1070, 1111, 1117, 1187, 1231, 1243, 1261, 1299, 1311, 1367, 1400, 1402, 1426, 1439, 1487, 1491, 1493, 1508, 1512, 1516, 1527, 3023, 3026, 3034, 3100, 3102, 3103, 3106, 3108, 3111, 3141, 3145, 3146, 3236, 3834
Zero-point energy: 5.406 eV
Entropy at 298.15 K (vibrations below 60 cm^-1 counted as 60): 388.9 J/(mol K)
Rotational constants (GHz): 3.267, 1.346, 1.248

### CNc1cc2ccc(CCN3CCCC[C@@H]3CN)cc2[nH]1, C17H26N4

47
CNc1cc2ccc(CCN3CCCC[C@@H]3CN)cc2[nH]1 C17H26N4
C -5.7666 -2.5676 2.0596
N -5.1801 -1.3429 1.5482
C -3.8317 -1.1679 1.8146
C -2.9116 -2.0096 2.3763
C -1.6399 -1.3387 2.2948
C -0.3338 -1.6699 2.6576
C 0.6904 -0.7739 2.3778
C 0.4509 0.4631 1.7628
C 1.5928 1.3778 1.4070
C 1.6734 1.6672 -0.0944
N 1.7010 0.4497 -0.8956
C 2.9415 -0.3065 -0.7472
C 4.1472 0.3645 -1.4069
C 3.8598 0.6508 -2.8790
C 2.5364 1.3966 -3.0443
C 1.4199 0.6403 -2.3241
C 0.0426 1.2528 -2.5603
N -1.0600 0.5507 -1.9089
C -0.8549 0.8241 1.4378
C -1.8701 -0.0850 1.6920
N -3.2287 0.0184 1.4374
H -5.2809 -3.4179 1.5847
H -5.6608 -2.6720 3.1438
H -6.8216 -2.5884 1.8009
H -5.7220 -0.5243 1.7802
H -3.1112 -2.9759 2.8041
H -0.1151 -2.6173 3.1316
H 1.7091 -1.0384 2.6317
H 1.4861 2.3390 1.9168
H 2.5279 0.9452 1.7646
H 0.7834 2.2294 -0.3739
H 2.5290 2.3327 -0.2772
H 2.7787 -1.2850 -1.2081
H 3.1255 -0.4851 0.3117
H 4.3814 1.2979 -0.8889
H 5.0236 -0.2786 -1.3060
H 3.7925 -0.2996 -3.4177
H 4.6797 1.2121 -3.3289
H 2.6180 2.4070 -2.6331
H 2.2899 1.5033 -4.1032
H 1.3884 -0.3752 -2.7409
H 0.0372 2.2967 -2.2401
H -0.1394 1.2713 -3.6357
H -0.7509 0.2552 -0.9877
H -1.2543 -0.3048 -2.4139
H -1.0700 1.7774 0.9707
H -3.6029 0.6014 0.7095

Vibrational wavenumbers, cm⁻¹: 21, 22, 29, 74, 84, 112, 136, 143, 166, 176, 199, 232, 235, 255, 275, 287, 310, 333, 347, 378, 385, 402, 416, 434, 439, 467, 490, 508, 528, 561, 572, 586, 624, 642, 668, 723, 733, 749, 765, 770, 818, 824, 848, 857, 862, 875, 882, 929, 938, 943, 948, 956, 981, 985, 999, 1030, 1051, 1077, 1089, 1091, 1094, 1129, 1140, 1149, 1156, 1157, 1167, 1170, 1189, 1205, 1206, 1245, 1247, 1261, 1268, 1285, 1288, 1318, 1318, 1333, 1345, 1364, 1372, 1374, 1377, 1382, 1386, 1392, 1405, 1409, 1418, 1423, 1461, 1482, 1485, 1490, 1495, 1499, 1502, 1507, 1510, 1516, 1520, 1534, 1538, 1618, 1642, 1676, 1679, 2959, 2980, 3005, 3015, 3022, 3024, 3032, 3032, 3039, 3066, 3072, 3074, 3080, 3082, 3095, 3095, 3100, 3142, 3165, 3168, 3188, 3260, 3472, 3558, 3570, 3647
Zero-point energy: 11.365 eV
Entropy at 298.15 K (vibrations below 60 cm^-1 counted as 60): 595.6 J/(mol K)
Rotational constants (GHz): 0.663, 0.154, 0.139